**Isomers of C12H13NO4S, calculated (gas phase, 298.15 K, ±0.3 kcal/mol)**

{"isomer": "C=CO[C@@H](/C=C/[S@@](C)=O)c1ccc([N+](=O)[O-])cc1", "delta_h_relative_to_the_lowest_isomer_listed_kcal_per_mol": 0.0}
{"isomer": "C=CO[C@@H](/C=C/[S@](C)=O)c1ccc([N+](=O)[O-])cc1", "delta_h_relative_to_the_lowest_isomer_listed_kcal_per_mol": 0.1}
{"isomer": "C=CO[C@@H](/C=C\\[S@@](C)=O)c1ccc([N+](=O)[O-])cc1", "delta_h_relative_to_the_lowest_isomer_listed_kcal_per_mol": 0.8}
{"isomer": "C=CO[C@@H](/C=C\\[S@](C)=O)c1ccc([N+](=O)[O-])cc1", "delta_h_relative_to_the_lowest_isomer_listed_kcal_per_mol": 1.5}